# Calculated enthalpies of homolysis (gas phase, 298.15 K, some bonds left out, ±0.5 kcal/mol)

## N#CC(N)C(=O)OCC=O

bond: radicals formed; enthalpy of homolysis (kcal/mol)
C-C: [C]#N + N[CH]C(=O)OCC=O; 94.6
C-N: N#C[CH]C(=O)OCC=O + [NH2]; 75.2
C-C: N#C[CH]N + O=[C]OCC=O; 74.5
C-O: N#CC(N)[C]=O + [O]CC=O; 100.8
C-C: [CH2]OC(=O)C(N)C#N + [CH]=O; 81.5
C-H: N#C[C](N)C(=O)OCC=O + [H]; 73.5
N-H: N#CC([NH])C(=O)OCC=O + [H]; 103.0
C-H: N#CC(N)C(=O)O[CH]C=O + [H]; 91.6
C-H: N#CC(N)C(=O)OC[C]=O + [H]; 90.2

## N#CC(N)C(=O)OCCO

C-C: [C]#N + N[CH]C(=O)OCCO; 95.3
C-N: N#C[CH]C(=O)OCCO + [NH2]; 74.8
C-C: N#C[CH]N + O=[C]OCCO; 73.1
C-O: N#CC(N)[C]=O + [O]CCO; 100.9
C-C: [CH2]OC(=O)C(N)C#N + [CH2]O; 88.1
C-O: [CH2]COC(=O)C(N)C#N + [OH]; 95.3
C-H: N#C[C](N)C(=O)OCCO + [H]; 73.4
N-H: N#CC([NH])C(=O)OCCO + [H]; 102.8
C-H: N#CC(N)C(=O)O[CH]CO + [H]; 100.0
C-H: N#CC(N)C(=O)OC[CH]O + [H]; 91.7
O-H: N#CC(N)C(=O)OCC[O] + [H]; 107.0

## N#CC(N)C(=O)OCN

C-C: [C]#N + N[CH]C(=O)OCN; 95.0
C-N: N#C[CH]C(=O)OCN + [NH2]; 75.6
C-C: N#C[CH]N + NCO[C]=O; 72.7
C-O: N#CC(N)[C]=O + NC[O]; 101.5
C-N: [CH2]OC(=O)C(N)C#N + [NH2]; 92.6
C-H: N#C[C](N)C(=O)OCN + [H]; 74.1
N-H: N#CC([NH])C(=O)OCN + [H]; 103.5
C-H: N#CC(N)C(=O)O[CH]N + [H]; 98.4
N-H: N#CC(N)C(=O)OC[NH] + [H]; 105.7

## N#CC(N)C(=O)OCS

C-C: [C]#N + N[CH]C(=O)OCS; 94.4
C-N: N#C[CH]C(=O)OCS + [NH2]; 75.2
C-C: N#C[CH]N + O=[C]OCS; 73.3
C-O: N#CC(N)[C]=O + [O]CS; 100.0
C-S: [CH2]OC(=O)C(N)C#N + [SH]; 74.9
C-H: N#C[C](N)C(=O)OCS + [H]; 73.2
N-H: N#CC([NH])C(=O)OCS + [H]; 103.3
C-H: N#CC(N)C(=O)O[CH]S + [H]; 97.5
S-H: N#CC(N)C(=O)OC[S] + [H]; 87.9

## N#CC(N)C(=O)OCc1ccccc1

C-C: [C]#N + N[CH]C(=O)OCc1ccccc1; 95.8
C-N: N#C[CH]C(=O)OCc1ccccc1 + [NH2]; 75.1
C-C: N#C[CH]N + O=[C]OCc1ccccc1; 73.0
C-O: N#CC(N)[C]=O + [O]Cc1ccccc1; 101.4
C-C: [CH2]OC(=O)C(N)C#N + [c]1ccccc1; 103.0
C-H: N#C[C](N)C(=O)OCc1ccccc1 + [H]; 73.5
N-H: N#CC([NH])C(=O)OCc1ccccc1 + [H]; 103.0
C-H: N#CC(N)C(=O)O[CH]c1ccccc1 + [H]; 87.7
C-H: N#CC(N)C(=O)OCc1[c]cccc1 + [H]; 113.0
C-H: N#CC(N)C(=O)OCc1c[c]ccc1 + [H]; 113.0
C-H: N#CC(N)C(=O)OCc1cc[c]cc1 + [H]; 112.9

## N#CCOC(=O)C(N)Br

C-C: [C]#N + [CH2]OC(=O)C(N)Br; 113.8
C-O: [CH2]C#N + NC(Br)C([O])=O; 79.0
C-O: N#CC[O] + NC(Br)[C]=O; 100.9
C-C: N#CCO[C]=O + N[CH]Br; 89.9
C-N: N#CCOC(=O)[CH]Br + [NH2]; 84.9
C-H: N#C[CH]OC(=O)C(N)Br + [H]; 91.2
C-H: N#CCOC(=O)[C](N)Br + [H]; 85.2
N-H: N#CCOC(=O)C([NH])Br + [H]; 105.2

## N#CCOC(=O)C(N)C#N

C-C: [C]#N + [CH2]OC(=O)C(N)C#N; 113.6
C-O: N#CC[O] + N#CC(N)[C]=O; 99.7
C-C: N#CCO[C]=O + N#C[CH]N; 73.5
C-N: N#C[CH]C(=O)OCC#N + [NH2]; 74.9
C-H: N#C[CH]OC(=O)C(N)C#N + [H]; 91.7
C-H: N#CCOC(=O)[C](N)C#N + [H]; 72.6
N-H: N#CCOC(=O)C([NH])C#N + [H]; 103.6

## N#CCOC(=O)C(N)C(=O)O

C-C: [C]#N + [CH2]OC(=O)C(N)C(=O)O; 114.6
C-O: [CH2]C#N + NC(C([O])=O)C(=O)O; 77.8
C-O: N#CC[O] + NC([C]=O)C(=O)O; 100.3
C-C: N#CCO[C]=O + N[CH]C(=O)O; 73.0
C-N: N#CCOC(=O)[CH]C(=O)O + [NH2]; 80.7
C-O: N#CCOC(=O)C(N)[C]=O + [OH]; 110.5
C-H: N#C[CH]OC(=O)C(N)C(=O)O + [H]; 92.1
C-H: N#CCOC(=O)[C](N)C(=O)O + [H]; 71.7
N-H: N#CCOC(=O)C([NH])C(=O)O + [H]; 104.8
O-H: N#CCOC(=O)C(N)C([O])=O + [H]; 111.6